Geometry, calculated (isolated molecules, Å, at the energy minimum)

20
C6H12ClN
H 3.2358 -1.1913 0.9128
H 2.8887 -1.5357 2.6351
H -1.4426 2.6449 -1.1847
H 1.9780 0.1862 -0.0942
Cl 2.1252 -3.2316 1.2208
H -2.0596 -0.9043 -0.0815
C -1.3089 -0.8036 -0.8674
H 0.2739 1.9754 0.4445
N 1.2675 -0.7634 1.5948
C 2.4843 -1.5294 1.6288
C -0.0349 0.9261 0.4469
H -1.7844 -1.0357 -1.8198
C -1.8448 1.6333 -1.1317
H -2.5825 1.6058 -0.3281
H -0.7156 0.7723 1.2850
H -0.5364 -1.5489 -0.6808
C -0.7454 0.6117 -0.8757
H -2.3622 1.4235 -2.0672
C 1.1724 0.0756 0.6446
H -0.0088 0.6893 -1.6822

Structure: CC(C)C/C=N/CCl

20
C6H12FN
H -1.2960 -1.2827 0.2774
C 0.8179 -1.0323 -0.1772
C -0.5475 -1.6644 -0.4162
F -1.6862 2.1666 2.5068
H 1.9336 -2.7107 -0.9717
H -0.4987 -2.7467 -0.2989
N -1.1333 1.8668 0.2218
H 1.5947 -1.4436 -2.1498
C -0.1662 1.1426 0.6116
H -0.8930 -1.4490 -1.4290
C 0.7613 0.4879 -0.3573
C 1.8622 -1.6320 -1.1086
H 0.4473 0.7386 -1.3717
H 0.0164 0.9634 1.6728
H -3.0112 2.1238 1.0067
H -1.9388 3.5479 1.0795
H 1.1186 -1.2375 0.8554
H 2.8476 -1.2011 -0.9310
H 1.7644 0.8968 -0.2041
C -1.9930 2.4658 1.1835

Structure: CC(C)C/C=N/CF

21
C6H13NO
C -0.1513 0.6094 0.8921
C 1.1357 1.7701 -2.4158
C -0.1244 -1.8253 0.2511
H -1.8637 -0.5917 0.4351
H -1.7381 -2.0396 2.4588
H -0.6746 -2.7657 0.2734
H 0.1348 1.8066 -2.8547
C -0.0004 1.1101 -0.5050
H 2.7118 0.7335 -2.7608
H -0.7022 1.3562 1.4713
H -1.7814 -0.3313 2.9024
O 1.8858 0.8974 -3.2226
H -0.2574 -1.2192 2.9500
C -0.9073 -0.7223 0.9521
C -1.1922 -1.0982 2.3997
H 1.5664 2.7749 -2.4171
H 0.0843 -1.5769 -0.7889
N 1.1311 1.2982 -1.0473
H 0.8394 0.5018 1.3358
H 0.8330 -1.9825 0.7514
H -0.9293 1.2944 -1.0613

Structure: CC(C)C/C=N/CO

21
C6H13NS
H 2.1578 -2.6295 -0.6626
H -2.5995 1.6954 0.8349
C 1.7580 -2.1427 -1.5588
C -1.9086 1.4352 1.6389
H 0.0054 0.5196 1.8979
S 3.0750 -1.0267 -2.1129
H -2.4238 0.7560 2.3182
H 0.9942 1.3349 -0.2591
H 2.4258 -0.5875 -3.1968
C -0.6497 0.7984 1.0658
N 0.5284 -1.4211 -1.3157
H -1.5824 -0.2313 -0.5960
H 0.8213 -1.6482 0.7134
H 0.3849 2.6697 0.7248
H -0.5449 2.0898 -0.6589
H -1.6363 -1.1109 0.9388
C -1.0117 -0.4804 0.2997
C 0.1984 -1.2534 -0.1008
C 0.0955 1.7784 0.1684
H 1.5847 -2.8943 -2.3237
H -1.6724 2.3486 2.1843

Structure: CC(C)C/C=N/CS

30
C12H17N
C 1.1500 -0.1961 2.6078
H 0.2541 2.3752 -1.2441
N -0.8487 1.3138 0.2325
H 0.2854 -0.9036 4.4555
C 0.1639 -0.4722 -4.0246
C -0.6893 1.8292 -1.1200
H 0.3637 1.7463 3.1051
H 0.7028 -1.1749 0.7123
C 1.2527 -0.5627 4.0822
H 1.5628 0.2920 4.6834
H -0.1840 -1.8117 2.0920
H 2.1266 0.1719 2.2759
C -1.8826 -1.2356 -3.0193
H -2.7064 -1.9349 -2.9856
C -1.8159 -0.2039 -2.0924
H 1.5251 -2.2034 1.8903
H -2.5755 -0.1026 -1.3299
H 1.0590 1.2562 -3.1174
C 0.1335 1.4619 1.0210
H -0.8744 0.5669 2.6486
H -0.9465 -2.1760 -4.7103
H 1.9722 -1.3666 4.2367
C 0.2306 0.5597 -3.0917
H -1.5081 2.5281 -1.3022
C -0.7575 0.7058 -2.1230
H 0.9384 -0.5733 -4.7720
C -0.8931 -1.3721 -3.9899
H 1.0522 1.9677 0.6918
C 0.7815 -1.4155 1.7718
C 0.1274 0.9307 2.4158

Structure: CC(C)C/C=N/Cc1ccccc1

21
C7H12N2
N -0.7943 0.1889 4.5234
H -0.3491 2.4348 2.3356
C -0.9465 0.8690 3.6014
C -0.4905 0.3031 -0.9901
H -0.8162 0.9312 -1.8212
H 1.5708 0.5268 -1.4553
H 1.7388 -1.4962 -2.9060
H -2.0952 2.2250 2.5225
C 1.3682 -1.1908 -0.1946
H -1.8554 0.0109 1.1444
C 0.8697 -0.3011 -1.3245
H 1.4881 -0.6319 0.7320
H -1.2274 -0.5030 -0.8625
C -1.1649 0.8606 1.1604
H 0.4280 -0.4469 -3.4478
C -1.1457 1.6984 2.4119
C 0.7711 -1.0798 -2.6293
N -0.4130 1.1503 0.1872
H 2.3304 -1.6339 -0.4491
H 0.0694 -1.9101 -2.5279
H 0.6637 -2.0053 -0.0106

Structure: CC(C)C/N=C/CC#N